Electron affinities of radicals (calculated, isolated molecules, 298.15 K, machine-learned potential, ±0.019 eV)

radical: anion | electron affinity (eV)
C#CCC[CH]C=O: C#CCC[CH-]C=O | 1.916
[C]#CCCCC=O: [C-]#CCCCC=O | 3.121